## Calculated reaction energies (isolated molecules, 298.15 K, ±3 kJ/mol)

| reaction | type | ΔH (kJ/mol) |
| --- | --- | --- |
| N#Cc1cc(F)c(O)o1 + ClCl ⇌ N#Cc1oc(O)c(F)c1Cl + Cl | chlorination of the aromatic ring | -98.8 |
| N#Cc1cc(F)c(O)o1 + O[N+](=O)[O-] ⇌ N#Cc1oc(O)c(F)c1[N+](=O)[O-] + O | nitration of the aromatic ring with nitric acid | -74.9 |
| N#Cc1cc(F)c(O)o1 + O ⇌ NC(=O)c1cc(F)c(O)o1 | addition of water to the C≡N bond | -96.4 |
| N#Cc1cc(F)c(O)o1 + C ⇌ C#N + Cc1cc(F)c(O)o1 | exchange of groups with methane | 15.4 |
| FCN1C=CC=CC1 + [H][H] ⇌ FCN1CC=CCC1 | hydrogenation of the C=C bond | -103.9 |
| FCN1C=CC=CC1 + C=C ⇌ FCN1CC2C=CC1CC2 | Diels-Alder reaction with ethylene | -126.6 |
| FCN1C=CC=CC1 + O ⇌ OC1C=CCN(CF)C1 | addition of water to the C=C bond | -30.3 |
| FCN1C=CC=CC1 + ClCl ⇌ FCN1C=CC=CC1Cl + Cl | chlorination of a saturated carbon | -159.9 |
| FCN1C=CC=CC1 + Cl ⇌ FCN1C=CC(Cl)CC1 | addition of hydrogen chloride to the C=C bond | -69.4 |
| FCN1C=CC=CC1 + BrBr ⇌ FCN1CC=CC(Br)C1Br | addition of bromine to the C=C bond | -117.5 |
| FCN1C=CC=CC1 + [H][H] ⇌ FCN1C=CCCC1 | hydrogenation of the C=C bond | -120.9 |
| FCN1C=CC=CC1 + O ⇌ OC1CC=CCN1CF | addition of water to the C=C bond | -50.1 |
| COC(=O)n1cccc1 + O ⇌ CO + O=C(O)n1cccc1 | hydrolysis of the C(=O)-O bond | 20.9 |
| COC(=O)n1cccc1 + O[N+](=O)[O-] ⇌ COC(=O)n1cccc1[N+](=O)[O-] + O | nitration of the aromatic ring with nitric acid | -86.5 |
| COC(=O)n1cccc1 + ClCl ⇌ COC(=O)n1ccc(Cl)c1 + Cl | chlorination of the aromatic ring | -112.6 |
| COC(=O)n1cccc1 + ClCl ⇌ O=C(OCCl)n1cccc1 + Cl | chlorination of a saturated carbon | -115.7 |
| COC(=O)n1cccc1 + ClCl ⇌ COC(=O)n1cccc1Cl + Cl | chlorination of the aromatic ring | -92.0 |
| COC(=O)n1cccc1 + O[N+](=O)[O-] ⇌ COC(=O)n1ccc([N+](=O)[O-])c1 + O | nitration of the aromatic ring with nitric acid | -121.6 |
| Sc1cc(Br)ccn1 + O[N+](=O)[O-] ⇌ O=[N+]([O-])c1cnc(S)cc1Br + O | nitration of the aromatic ring with nitric acid | -90.9 |
| Sc1cc(Br)ccn1 + O[N+](=O)[O-] ⇌ O=[N+]([O-])c1cc(Br)cc(S)n1 + O | nitration of the aromatic ring with nitric acid | -112.7 |
| Sc1cc(Br)ccn1 + ClCl ⇌ Sc1nccc(Br)c1Cl + Cl | chlorination of the aromatic ring | -111.5 |
| Sc1cc(Br)ccn1 + Cl ⇌ Sc1cc(Cl)ccn1 + Br | exchange of bromine for chlorine | 3.9 |
| Sc1cc(Br)ccn1 + ClCl ⇌ Sc1cc(Br)cc(Cl)n1 + Cl | chlorination of the aromatic ring | -124.8 |
| CSC1CCCC1C#N + ClCl ⇌ CSC1CC(Cl)CC1C#N + Cl | chlorination of a saturated carbon | -126.1 |
| CSC1CCCC1C#N + C ⇌ C#N + CSC1CCCC1C | exchange of groups with methane | 39.4 |
| CSC1CCCC1C#N + O ⇌ CSC1CCCC1C(N)=O | addition of water to the C≡N bond | -79.4 |
| CSC1CCCC1C#N + OO ⇌ CS(=O)C1CCCC1C#N + O | oxidation of the sulfur atom with hydrogen peroxide | -224.1 |
| CSC1CCCC1C#N + ClCl ⇌ CSC1CCCC1(Cl)C#N + Cl | chlorination of a saturated carbon | -112.0 |
| C#CCCCCSC + C ⇌ C#CCCCC + CSC | exchange of groups with methane | 15.1 |
| C#CCCCCSC + C ⇌ C#CC + CCCCSC | exchange of groups with methane | 11.5 |
| C#CCCCCSC + OO ⇌ C#CCCCCS(C)=O + O | oxidation of the sulfur atom with hydrogen peroxide | -221.1 |
| C#CCCCCSC + ClCl ⇌ C#CCCCCSCCl + Cl | chlorination of a saturated carbon | -114.8 |
| C#CCCCCSC + ClCl ⇌ C#CCCCC(Cl)SC + Cl | chlorination of a saturated carbon | -126.8 |
| C#CCCCCSC + [H][H] ⇌ C=CCCCCSC | hydrogenation of the C#C bond to C=C | -165.0 |